Distorted molecules, computed positions (Å) and forces (kcal/mol/Å, ±0.2). Atoms in the order of the SMILES, hydrogens last

O=C(O)[C@@H](CO)Cc1ccco1

Energy above the relaxed shape: 273.2 kcal/mol

atom  x (Å)   y (Å)   z (Å)   Fx (kcal/mol/Å)  Fy (kcal/mol/Å)  Fz (kcal/mol/Å)
O1    -0.291  -1.042  2.421   -161.9           -326.7           132.6
C2    0.172   -0.142  2.127   158.2            437.9            -208.7
O3    -0.275  1.302   2.390   155.6            -61.4            -187.8
C4    1.208   0.175   0.665   126.1            -94.3            239.8
C5    1.457   -1.238  0.316   35.4             3.9              130.2
O6    2.133   -2.135  1.597   5.2              63.6             -105.4
C7    0.832   1.064   -0.300  199.3            161.0            19.7
C8    -0.240  0.780   -0.884  -387.5           -106.8           -155.6
C9    -1.598  1.057   -0.738  -35.6            -34.0            -75.8
C10   -2.579  0.389   -1.822  562.0            -25.7            39.3
C11   -1.634  -0.407  -2.483  -4.3             24.6             71.3
O12   -0.299  -0.445  -1.914  -45.5            69.5             -5.3
H13   -0.744  1.304   3.079   -142.2           1.7              202.8
H14   2.427   0.506   1.343   -83.4            -14.8            -48.5
H15   0.630   -1.663  -0.033  -80.9            -56.2            -18.3
H16   2.113   -1.265  -0.387  103.2            -14.4            -96.6
H17   1.292   -2.163  1.954   -52.0            -21.3            47.0
H18   0.843   2.156   0.041   -1.1             -33.8            -7.3
H19   1.471   1.042   -1.217  26.7             2.6              22.2
H20   -2.341  1.647   -0.286  20.1             39.3             44.3
H21   -3.418  0.373   -1.861  -410.1           3.5              -21.8
H22   -1.890  -1.139  -3.197  12.8             -18.1            -18.1

[SiH3]C=C=Cc1ccc(Cl)cc1

Energy above the relaxed shape: 34.2 kcal/mol

atom  x (Å)   y (Å)   z (Å)   Fx (kcal/mol/Å)  Fy (kcal/mol/Å)  Fz (kcal/mol/Å)
Si1   1.830   -2.159  2.645   33.0             12.0             69.2
C2    0.229   -2.256  1.889   -76.8            27.0             -85.0
C3    0.017   -1.700  0.620   24.5             -92.3            188.2
C4    -0.134  -1.302  -0.549  0.7              46.1             -107.9
C5    -0.419  0.124   -0.864  7.2              -30.0            -69.8
C6    -0.491  0.474   -2.245  -22.9            9.4              65.3
C7    -0.912  1.768   -2.542  23.4             -64.7            -170.6
C8    -1.116  2.681   -1.670  14.8             76.0             136.8
Cl9   -1.362  4.342   -2.058  -7.4             1.3              -4.6
C10   -0.828  2.377   -0.285  -43.5            40.4             1.8
C11   -0.577  1.092   0.101   7.2              4.6              -16.9
H12   1.804   -1.233  3.952   -1.7             -20.7            -31.6
H13   2.284   -3.485  3.165   -3.8             4.7              -5.1
H14   2.849   -1.622  1.780   7.0              5.2              -12.9
H15   -0.679  -2.692  2.428   29.7             14.9             -20.0
H16   0.090   -1.963  -1.413  -8.1             9.0              15.5
H17   -0.406  -0.249  -3.006  6.6              -15.8            -15.5
H18   -0.968  2.066   -3.668  -1.5             -14.8            47.7
H19   -1.059  3.168   0.468   13.5             -16.3            -16.2
H20   -0.394  0.767   1.083   -1.6             4.1              31.7

CC#CCC=C=Cc1ccccc1

Energy above the relaxed shape: 132.8 kcal/mol

atom  x (Å)   y (Å)   z (Å)   Fx (kcal/mol/Å)  Fy (kcal/mol/Å)  Fz (kcal/mol/Å)
C1    1.916   0.822   -4.491  -10.6            69.5             -62.3
C2    1.091   1.475   -3.486  -13.4            12.0             37.3
C3    0.567   2.022   -2.517  21.3             -24.1            -60.6
C4    -0.293  2.547   -1.470  53.9             8.0              18.2
C5    -1.236  1.378   -1.123  33.1             63.9             142.1
C6    -1.437  1.155   0.240   15.8             54.1             -228.4
C7    -1.529  0.748   1.384   -19.2            -57.1            221.8
C8    -0.799  -0.449  1.941   50.2             -30.9            -107.9
C9    0.072   -1.322  1.120   -81.2            91.7             46.4
C10   0.609   -2.433  1.518   102.0            -122.0           86.0
C11   0.461   -2.812  2.921   -43.6            -26.2            -25.7
C12   -0.617  -2.112  3.552   147.7            -228.4           192.6
C13   -0.950  -1.000  3.143   -191.2           258.3            28.2
H14   1.569   1.033   -5.594  13.2             6.6              46.6
H15   1.911   -0.192  -4.538  -5.3             -71.8            18.0
H16   2.948   1.137   -4.403  3.2              3.8              -1.7
H17   0.481   2.759   -0.609  -44.7            -3.8             -26.8
H18   -0.687  3.545   -1.862  -3.9             -33.9            21.6
H19   -2.044  1.353   -1.718  -58.9            -26.0            -54.0
H20   -2.180  1.234   2.271   31.4             -16.5            -53.4
H21   0.211   -1.224  0.153   8.4              40.6             -108.8
H22   1.424   -3.025  0.893   -48.6            30.6             24.9
H23   0.865   -3.765  3.377   -7.6             32.9             -17.0
H24   -0.682  -2.318  4.911   -5.5             6.8              -101.6
H25   -1.788  -0.354  3.831   53.3             -37.8            -35.5

O=S1(=O)CCC=C1C1CCC1

Energy above the relaxed shape: 52.0 kcal/mol

atom  x (Å)   y (Å)   z (Å)   Fx (kcal/mol/Å)  Fy (kcal/mol/Å)  Fz (kcal/mol/Å)
O1    -0.232  2.846   -0.721  0.4              0.3              -0.5
S2    -0.699  1.874   0.226   -1.4             -0.8             0.5
O3    -0.394  2.053   1.617   0.1              -0.1             0.3
C4    -2.451  1.586   -0.009  0.2              0.4              0.3
C5    -2.550  0.402   -0.972  0.0              0.3              -0.2
C6    -1.244  -0.349  -0.902  0.5              0.1              0.4
C7    -0.217  0.266   -0.317  -3.5             4.0              -3.1
C8    1.187   -0.170  -0.121  -47.8            35.0             -19.6
C9    1.681   -0.467  1.321   -24.8            75.4             9.2
C10   2.502   -1.342  0.559   48.9             -220.8           135.2
C11   1.594   -1.608  -0.504  -28.1            25.6             -70.0
H12   -2.853  1.346   0.972   0.1              0.0              -0.1
H13   -2.889  2.507   -0.380  -0.2             0.0              0.0
H14   -3.386  -0.242  -0.704  -0.4             -0.2             0.1
H15   -2.721  0.743   -1.994  0.2              -0.1             0.3
H16   -1.153  -1.329  -1.353  0.0              0.1              -0.1
H17   1.859   0.552   -0.591  -0.4             -0.5             0.3
H18   2.183   0.334   1.854   -4.5             4.2              0.1
H19   0.860   -0.843  1.931   7.2              -10.6            -3.2
H20   3.525   -1.283  0.471   46.4             26.1             -18.6
H21   2.590   -2.540  1.302   4.1              62.1             -38.9
H22   2.032   -1.764  -1.488  -4.7             1.8              -3.0
H23   0.760   -2.296  -0.367  7.8              -2.2             10.8

CNC(=O)Cc1ccc(OC)cc1

Energy above the relaxed shape: 222.9 kcal/mol

atom  x (Å)   y (Å)   z (Å)   Fx (kcal/mol/Å)  Fy (kcal/mol/Å)  Fz (kcal/mol/Å)
C1    0.829   -0.812  3.543   80.0             -126.9           278.5
N2    0.073   -0.498  2.590   25.6             16.8             -260.9
C3    -1.132  -0.029  2.454   15.7             18.7             100.3
O4    -1.559  0.051   3.576   -100.5           22.9             61.3
C5    -1.809  0.543   1.302   -152.8           6.5              156.3
C6    -1.146  0.362   0.191   120.3            126.4            -134.5
C7    -0.975  -0.718  -0.387  -97.1            -301.2           -120.7
C8    -0.508  -1.092  -1.707  31.9             86.8             32.9
C9    0.225   -0.158  -2.369  -3.3             83.1             101.3
O10   0.994   -0.352  -3.370  -94.5            -176.5           -15.0
C11   1.824   0.398   -3.919  16.0             203.7            -94.1
C12   0.299   1.116   -1.634  -78.4            -220.2           -77.4
C13   -0.269  1.254   -0.525  -120.3           144.3            211.3
H14   0.591   -2.011  3.978   14.9             55.9             -26.9
H15   0.560   -0.356  4.554   13.1             2.8              -33.4
H16   1.941   -0.862  3.417   -27.1            12.9             -10.0
H17   0.660   -0.695  1.816   -12.3            5.8              -47.7
H18   -2.108  1.573   1.562   10.0             -8.3             -1.0
H19   -2.851  -0.067  1.462   48.2             31.5             -26.3
H20   -1.751  -1.600  -0.099  43.7             36.6             2.0
H21   -0.628  -1.910  -2.271  -20.9            -86.3            -17.6
H22   2.109   0.204   -4.955  9.8              -21.1            14.7
H23   1.301   1.520   -4.127  17.6             -47.2            3.1
H24   2.492   0.772   -3.234  67.1             6.3              25.6
H25   0.893   1.755   -1.822  172.4            192.2            -79.7
H26   -0.336  2.388   0.055   21.1             -65.5            -42.2

N#CCCO[SiH2][N+](=O)[O-]

Energy above the relaxed shape: 12.3 kcal/mol

atom  x (Å)   y (Å)   z (Å)   Fx (kcal/mol/Å)  Fy (kcal/mol/Å)  Fz (kcal/mol/Å)
N1    -2.153  2.367   -0.484  -0.7             0.1              -0.5
C2    -1.236  2.196   0.197   0.9              -0.8             0.0
C3    -0.060  1.919   1.022   3.1              -1.4             3.1
C4    0.652   0.667   0.535   61.2             -17.8            46.8
O5    -0.228  -0.440  0.664   5.2              5.4              1.5
Si6   -0.635  -1.444  -0.529  0.2              -1.4             -1.8
N7    0.856   -2.437  -0.969  0.6              -0.2             0.1
O8    1.973   -2.019  -0.663  -0.5             -0.2             -0.1
O9    0.647   -3.463  -1.615  -0.3             0.4              0.2
H10   0.618   2.771   0.978   0.0              -0.1             0.0
H11   -0.376  1.785   2.055   0.0              0.2              -0.2
H12   0.976   0.793   -0.499  3.6              -1.5             2.3
H13   1.709   0.437   1.267   -73.4            17.1             -52.0
H14   -0.944  -0.773  -1.795  0.0              0.1              0.3
H15   -1.625  -2.394  -0.040  0.0              0.2              0.2

CC(=O)C[C@@H]1C[C@@H]1/C=C\OC(C)=O

Energy above the relaxed shape: 9.0 kcal/mol

atom  x (Å)   y (Å)   z (Å)   Fx (kcal/mol/Å)  Fy (kcal/mol/Å)  Fz (kcal/mol/Å)
C1    2.184   0.040   1.595   -4.1             -50.3            -46.2
C2    1.638   -0.060  0.167   9.2              -3.2             23.7
O3    1.397   -1.117  -0.351  -3.9             -22.8            -7.2
C4    1.413   1.209   -0.555  -16.4            18.1             -30.2
C5    0.436   1.096   -1.733  20.5             -27.4            23.2
C6    -0.392  2.227   -2.149  -6.0             34.6             -2.1
C7    -1.044  1.100   -1.441  -9.7             -2.4             25.7
C8    -1.536  1.267   -0.040  3.7              2.5              2.0
C9    -1.762  0.242   0.794   -5.8             29.9             30.9
O10   -1.613  -1.037  0.377   -4.4             -22.0            -33.1
C11   -1.073  -1.953  1.202   9.1              57.3             72.5
C12   -0.925  -3.264  0.622   -29.1            -18.7            -23.5
O13   -0.738  -1.612  2.336   -6.0             -19.3            -31.7
H14   2.582   -0.941  1.869   -2.7             6.8              1.4
H15   2.924   0.766   1.610   31.8             33.5             7.4
H16   1.374   0.288   2.203   -28.1            11.2             27.8
H17   1.084   1.959   0.146   -5.1             8.3              6.6
H18   2.366   1.570   -0.929  8.7              0.2              -0.6
H19   0.710   0.355   -2.469  4.0              3.6              -1.8
H20   -0.604  2.379   -3.190  -0.2             0.2              -5.6
H21   -0.285  3.157   -1.581  -0.9             -7.3             -4.8
H22   -1.645  0.414   -1.992  -2.9             -7.4             -12.3
H23   -1.707  2.283   0.338   0.3              -11.9            -1.2
H24   -2.092  0.375   1.849   7.1              -3.5             -23.4
H25   -1.857  -3.547  0.097   12.4             1.1              6.4
H26   -0.148  -3.199  -0.101  15.8             -0.7             -16.1
H27   -0.667  -3.977  1.368   2.8              -10.5            12.4